Isomers, computed (gas phase, 298.15 K)

C7H9NO4 (±0.9 kJ/mol):

isomer	relative enthalpy (kJ/mol)
CC(=O)N[C@@H](O)/C=C\C(=O)C=O	4.2
CC(=O)N[C@@H](O)/C=C/C(=O)C=O	0.0

C9H15F2N3O (±3 kJ/mol):

isomer	relative enthalpy (kJ/mol)
N#CN[C@@H]1CC[C@H](C(F)F)CC[C@H]1NO	96.5
CN(CC(C)(C)CC(F)F)c1nnco1	0.0

C4H6FNO2 (±0.8 kJ/mol):

isomer	relative enthalpy (kJ/mol)
CCC(=O)O/N=C/F	6.1
CCC(=O)O/N=C\F	0.0

C10H12OSi (±0.9 kJ/mol):

isomer	relative enthalpy (kJ/mol)
[SiH3]/C=C\c1cccc([C@@H]2CO2)c1	8.0
[SiH3]/C=C/c1cccc([C@@H]2CO2)c1	0.0

C8H14OSi (±1.9 kJ/mol):

isomer	relative enthalpy (kJ/mol)
C=CC/C=C\O[C@@H]([SiH3])C=C	266.0
C=C[C@@H]([SiH3])O/C=C/C(=C)C	236.3
C=C[C@@H](O/C=C/[SiH3])C(=C)C	220.6
CC#CCO[SiH2]C1CCC1	173.9
CC#C[SiH2]OCC1CCC1	122.0
C=CC[C@@H]1CC[C@H]([SiH3])C1=O	79.4
C=C(C)[C@@H]1CC[C@H]([SiH3])C1=O	70.1
C#CCC(=O)C[Si](C)(C)C	64.0
C=C/C=C/C(=O)[Si](C)(C)C	36.4
C#CC/C=C\O[Si](C)(C)C	30.5
C=C/C=C(/C=O)[Si](C)(C)C	16.3
CC#C/C=C\O[Si](C)(C)C	0.0

C11H11FOS (±3 kJ/mol):

isomer	relative enthalpy (kJ/mol)
C[S@@](=O)CC=C=Cc1ccc(F)cc1	101.5
C=C[C@@H](O)S/C=C/c1ccc(F)cc1	7.4
C=C[C@@H](S/C=C\O)c1ccc(F)cc1	0.0

C12H15NO (±1 kJ/mol):

isomer	relative enthalpy (kJ/mol)
Cc1cc(/C=N\O)c2c(c1)CCCC2	9.0
Cc1cc(/C=N/O)c2c(c1)CCCC2	0.0

C8H14F3O4P (±1.1 kJ/mol):

isomer	relative enthalpy (kJ/mol)
COP(=O)(OC)O[C@@H]1CCC[C@@H]1C(F)(F)F	4.1
COP(=O)(OC)O[C@@H]1CCC[C@H]1C(F)(F)F	0.0